# Computed bond lengths and angles (gas phase, atoms numbered as in the SMILES, hydrogens last)

## CC(C)N1C[C@H]2CCCS[C@@H]2C[C@@H]1B(O)O

bond: length (Å)
C1-C2: 1.530
C2-C3: 1.522
C2-N4: 1.482
N4-C5: 1.463
C5-C6: 1.520
C6-C7: 1.525
C7-C8: 1.525
C8-C9: 1.521
C9-S10: 1.807
S10-C11: 1.810
C11-C12: 1.518
C12-C13: 1.541
C13-B14: 1.592
B14-O15: 1.357
B14-O16: 1.363
C13-N4: 1.471
C11-C6: 1.521

angle: value (degrees)
C1-C2-C3: 109.7
C1-C2-N4: 114.7
C3-C2-N4: 113.4
C2-N4-C5: 108.9
C2-N4-C13: 114.1
C5-N4-C13: 111.6
N4-C5-C6: 113.4
C5-C6-C7: 110.2
C5-C6-C11: 108.4
C7-C6-C11: 112.5
C6-C7-C8: 113.3
C7-C8-C9: 112.1
C8-C9-S10: 112.3
C9-S10-C11: 97.9

## CC(C)N1C[C@H]2NC[C@](NN)(C(=O)O)[C@]2(Cl)C1

bond: length (Å)
C1-C2: 1.522
C2-C3: 1.521
C2-N4: 1.461
N4-C5: 1.479
C5-C6: 1.508
C6-N7: 1.446
N7-C8: 1.480
C8-C9: 1.576
C9-N10: 1.457
N10-N11: 1.434
C9-C12: 1.545
C12=O13: 1.202
C12-O14: 1.330
C9-C15: 1.554
C15-Cl16: 1.825
C15-C17: 1.515
C17-N4: 1.489
C15-C6: 1.522

angle: value (degrees)
C1-C2-C3: 109.2
C1-C2-N4: 110.1
C3-C2-N4: 110.2
C2-N4-C5: 115.0
C2-N4-C17: 114.4
C5-N4-C17: 109.9
N4-C5-C6: 100.6
C5-C6-N7: 126.4
C5-C6-C15: 102.6
N7-C6-C15: 106.3
C6-N7-C8: 101.6
N7-C8-C9: 109.5
C8-C9-N10: 108.6
C8-C9-C12: 110.8

## CC(C)N1CC[C@H](B(O)O)[C@@H]1NC1CCCC1

bond: length (Å)
C1-C2: 1.531
C2-C3: 1.522
C2-N4: 1.461
N4-C5: 1.458
C5-C6: 1.519
C6-C7: 1.538
C7-B8: 1.593
B8-O9: 1.370
B8-O10: 1.349
C7-C11: 1.543
C11-N12: 1.468
N12-C13: 1.460
C13-C14: 1.532
C14-C15: 1.527
C15-C16: 1.547
C16-C17: 1.541
C11-N4: 1.465
C17-C13: 1.532

angle: value (degrees)
C1-C2-C3: 110.1
C1-C2-N4: 114.4
C3-C2-N4: 111.0
C2-N4-C5: 114.7
C2-N4-C11: 117.6
C5-N4-C11: 110.4
N4-C5-C6: 103.9
C5-C6-C7: 101.8
C6-C7-B8: 117.5
C6-C7-C11: 103.6
B8-C7-C11: 118.4
C7-B8-O9: 120.6
C7-B8-O10: 122.8
O9-B8-O10: 116.6

## CC(C)N1CC[C@H](SC/C=N/O)[C@@H]1C=O

bond: length (Å)
C1-C2: 1.521
C2-C3: 1.521
C2-N4: 1.463
N4-C5: 1.463
C5-C6: 1.515
C6-C7: 1.526
C7-S8: 1.805
S8-C9: 1.818
C9-C10: 1.488
C10=N11: 1.273
N11-O12: 1.399
C7-C13: 1.550
C13-C14: 1.517
C14=O15: 1.208
C13-N4: 1.467

angle: value (degrees)
C1-C2-C3: 109.8
C1-C2-N4: 110.3
C3-C2-N4: 110.6
C2-N4-C5: 114.6
C2-N4-C13: 114.0
C5-N4-C13: 108.0
N4-C5-C6: 103.3
C5-C6-C7: 101.7
C6-C7-S8: 110.8
C6-C7-C13: 103.8
S8-C7-C13: 116.3
C7-S8-C9: 99.5
S8-C9-C10: 108.8
C9-C10-N11: 118.6

## CC(C)N1CC[C@H](SC/C=N\O)[C@H]1C=O

bond: length (Å)
C1-C2: 1.520
C2-C3: 1.528
C2-N4: 1.463
N4-C5: 1.461
C5-C6: 1.521
C6-C7: 1.533
C7-S8: 1.820
S8-C9: 1.817
C9-C10: 1.493
C10=N11: 1.277
N11-O12: 1.400
C7-C13: 1.542
C13-C14: 1.517
C14=O15: 1.210
C13-N4: 1.464

angle: value (degrees)
C1-C2-C3: 110.9
C1-C2-N4: 109.8
C3-C2-N4: 114.1
C2-N4-C5: 117.8
C2-N4-C13: 115.0
C5-N4-C13: 109.9
N4-C5-C6: 102.7
C5-C6-C7: 102.6
C6-C7-S8: 106.8
C6-C7-C13: 102.3
S8-C7-C13: 114.1
C7-S8-C9: 102.9
S8-C9-C10: 112.2
C9-C10-N11: 126.3

## CC(C)N1CC[C@H]2CC[C@H](S(C)(=O)=O)C[C@@H](Br)[C@]21O

bond: length (Å)
C1-C2: 1.528
C2-C3: 1.524
C2-N4: 1.457
N4-C5: 1.451
C5-C6: 1.517
C6-C7: 1.526
C7-C8: 1.522
C8-C9: 1.530
C9-C10: 1.526
C10-S11: 1.793
S11-C12: 1.769
S11=O13: 1.436
S11=O14: 1.435
C10-C15: 1.522
C15-C16: 1.522
C16-Br17: 1.953
C16-C18: 1.541
C18-O19: 1.445
C18-N4: 1.437
C18-C7: 1.551

angle: value (degrees)
C1-C2-C3: 110.7
C1-C2-N4: 113.4
C3-C2-N4: 110.2
C2-N4-C5: 119.8
C2-N4-C18: 120.1
C5-N4-C18: 111.9
N4-C5-C6: 101.9
C5-C6-C7: 102.2
C6-C7-C8: 113.9
C6-C7-C18: 104.6
C8-C7-C18: 119.5
C7-C8-C9: 115.4
C8-C9-C10: 112.4
C9-C10-S11: 110.9